Reaction thermochemistry, computed (isolated molecules, 298.15 K, ±0.03 eV)

reaction	type	reaction enthalpy (eV)	Gibbs energy of reaction (eV)
Clc1cnc(Cl)[nH]1 + O[N+](=O)[O-] (nitric acid) -> O=[N+]([O-])c1nc(Cl)[nH]c1Cl + O (water)	nitration of the aromatic ring with nitric acid	-1.032	-0.972
Clc1cnc(Cl)[nH]1 + ClCl (chlorine) -> Clc1nc(Cl)c(Cl)[nH]1 + Cl (hydrogen chloride)	chlorination of the aromatic ring	-1.141	-1.122